Proton affinities of CN(C)CNc1cccc(C(C)(C)C)c1 (computed, gas phase, 298.15 K, ±0.03 eV)

ion formed	atom	proton affinity (eV)
C[NH+](C)CNc1cccc(C(C)(C)C)c1	N	10.093
CN(C)C[NH2+]c1cccc(C(C)(C)C)c1	N	9.767